# Conformers of COC/C=C(/C)S(C)(=O)=O, calculated (isolated molecules, atoms numbered as in the SMILES, hydrogens last, machine-learned potential, ±0.1 kcal/mol)

{"conformer": "1", "shape": "C1-O2-C3-C4 -167°; O2-C3-C4-C5 64°; C4-C5-S7-C8 -89°", "delta_e_kcal_per_mol": 0.00}
{"conformer": "2", "shape": "C1-O2-C3-C4 -175°; O2-C3-C4-C5 -104°; C4-C5-S7-C8 69°", "delta_e_kcal_per_mol": 0.48}
{"conformer": "3", "shape": "C1-O2-C3-C4 175°; O2-C3-C4-C5 113°; C4-C5-S7-C8 -70°", "delta_e_kcal_per_mol": 0.50}
{"conformer": "4", "shape": "C1-O2-C3-C4 -76°; O2-C3-C4-C5 125°; C4-C5-S7-C8 78°", "delta_e_kcal_per_mol": 0.75}